Calculated proton affinities (gas phase, 298.15 K, ±1.9 kJ/mol)

O=COCCO:

| ion formed | atom | proton affinity (kJ/mol) |
| --- | --- | --- |
| OCCOC=[OH+] | O | 838.8 |
| O=C[OH+]CCO | O | 738.9 |

C#CCn1cncn1:

| ion formed | atom | proton affinity (kJ/mol) |
| --- | --- | --- |
| C#CCn1c[nH+]cn1 | N | 915.2 |
| C#CCn1cnc[nH+]1 | N | 867.7 |

CCNC(=O)NCC:

| ion formed | atom | proton affinity (kJ/mol) |
| --- | --- | --- |
| CCNC(=[OH+])NCC | O | 924.6 |

CC(=O)NCC(C)CF:

| ion formed | atom | proton affinity (kJ/mol) |
| --- | --- | --- |
| CC(=[OH+])NCC(C)CF | O | 912.7 |